**Computed geometry (gas phase, Å, at the energy minimum)**

**CC(C)[C@@]12CCS[C@@H]1N[C@@H](O)SC2, C9H17NOS2**

30
CC(C)[C@@]12CCS[C@@H]1N[C@@H](O)SC2
C -1.7913 0.1392 1.7958
C -0.4592 -0.5748 1.5661
C 0.4433 -0.3352 2.7746
C 0.2228 -0.2125 0.2191
C 1.5549 -0.9857 0.0914
C 1.7782 -1.4525 -1.3398
S 0.1417 -1.9716 -1.9041
C -0.7169 -0.6563 -0.9476
N -1.2045 0.4764 -1.7141
C -0.2368 1.1655 -2.5364
O -0.8793 2.1510 -3.2849
S 1.0762 1.8571 -1.4616
C 0.4410 1.3014 0.1384
H -1.6344 1.1790 2.0829
H -2.4323 0.1325 0.9154
H -2.3316 -0.3421 2.6107
H -0.6569 -1.6508 1.5017
H 1.3843 -0.8780 2.7101
H -0.0651 -0.6565 3.6837
H 0.6687 0.7260 2.8892
H 2.3934 -0.3783 0.4373
H 1.5021 -1.8721 0.7255
H 2.4431 -2.3125 -1.3869
H 2.1696 -0.6613 -1.9733
H -1.6011 -1.1434 -0.5432
H -1.9560 0.1845 -2.3277
H 0.2440 0.5131 -3.2681
H -1.2124 2.8063 -2.6637
H -0.4798 1.8362 0.3492
H 1.1943 1.6154 0.8604

Rotational constants (GHz): 0.825, 0.560, 0.472

**Cc1ccc(C(=O)O)c([N+](=O)[O-])c1, C8H7NO4**

20
Cc1ccc(C(=O)O)c([N+](=O)[O-])c1
C -0.0355 2.7113 -1.6413
C -0.1745 1.4106 -0.9050
C -1.3741 0.7008 -0.9151
C -1.5091 -0.4921 -0.2172
C -0.4473 -1.0119 0.5156
C -0.6409 -2.3411 1.1620
O -1.6478 -2.6679 1.7303
O 0.4013 -3.1620 0.9569
C 0.7375 -0.2831 0.5354
N 1.8553 -0.7014 1.3883
O 1.5736 -1.1591 2.4848
O 2.9857 -0.5252 0.9606
C 0.8899 0.8999 -0.1645
H 0.9877 2.8622 -1.9782
H -0.3007 3.5475 -0.9939
H -0.6927 2.7397 -2.5078
H -2.2124 1.0821 -1.4823
H -2.4368 -1.0453 -0.2403
H 0.2043 -3.9835 1.4250
H 1.8364 1.4185 -0.1134

Rotational constants (GHz): 1.198, 0.698, 0.473

**CC[C@@H]1CC=CCC1, C8H14**

22
CC[C@@H]1CC=CCC1
C -1.6582 -0.0124 2.2888
C -0.2664 -0.3477 1.7694
C 0.0243 0.1894 0.3726
C -0.9469 -0.3600 -0.6707
C -0.5053 -0.0722 -2.0772
C 0.7201 0.3519 -2.3923
C 1.8052 0.5453 -1.3735
C 1.4550 -0.1267 -0.0514
H -1.7892 -0.3658 3.3106
H -1.8240 1.0658 2.2844
H -2.4358 -0.4712 1.6798
H -0.1276 -1.4333 1.7616
H 0.4814 0.0533 2.4581
H -0.0863 1.2808 0.3925
H -1.9441 0.0573 -0.5177
H -1.0509 -1.4434 -0.5334
H -1.2346 -0.2140 -2.8659
H 0.9579 0.5639 -3.4276
H 2.7460 0.1506 -1.7622
H 1.9706 1.6158 -1.2157
H 1.5545 -1.2115 -0.1579
H 2.1542 0.1841 0.7274

Rotational constants (GHz): 4.066, 1.367, 1.097

**O=[N+]([O-])[C@@H]1CCSC[C@@H]1Cc1ccc(OCc2ncn[nH]2)s1, C13H16N4O3S2**

38
O=[N+]([O-])[C@@H]1CCSC[C@@H]1Cc1ccc(OCc2ncn[nH]2)s1
O 2.9110 -1.0378 2.7642
N 1.6999 -1.0409 2.5830
O 0.8906 -0.4703 3.2956
C 1.1405 -1.8384 1.4312
C 0.7722 -3.2198 1.9709
C 1.9725 -4.1069 2.2583
S 2.9166 -4.4505 0.7591
C 3.2979 -2.7394 0.3304
C 2.0597 -1.8551 0.2093
C 2.4718 -0.4411 -0.2337
C 1.3240 0.5068 -0.3647
C 0.9941 1.5519 0.4418
C -0.2182 2.2141 0.0701
C -0.7807 1.6322 -1.0252
O -1.9070 1.9408 -1.7086
C -2.6107 3.0650 -1.2014
C -3.7953 3.2649 -2.0781
N -4.6943 4.2201 -1.9607
C -5.5435 3.9504 -2.9910
N -5.2235 2.9009 -3.7240
N -4.0931 2.4734 -3.1170
S 0.1382 0.2940 -1.6142
H 0.2292 -1.2977 1.1859
H 0.1693 -3.0854 2.8709
H 0.1448 -3.7001 1.2192
H 2.6286 -3.6612 3.0067
H 1.6422 -5.0735 2.6345
H 3.9957 -2.3294 1.0566
H 3.7980 -2.7832 -0.6373
H 1.4289 -2.2869 -0.5753
H 3.1738 -0.0244 0.4899
H 3.0075 -0.5284 -1.1814
H 1.5950 1.8430 1.2914
H -0.6276 3.0641 0.5911
H -2.9278 2.8827 -0.1724
H -1.9746 3.9523 -1.2195
H -6.4157 4.5418 -3.2044
H -3.5898 1.6717 -3.4512

Rotational constants (GHz): 0.622, 0.088, 0.085

**C[C@@]1(NN)CC[C@@H]2CC[C@@]3(F)[C@@H](F)[C@H](O)CCO[C@]213, C13H22F2N2O2**

41
C[C@@]1(NN)CC[C@@H]2CC[C@@]3(F)[C@@H](F)[C@H](O)CCO[C@]213
C 2.5602 -0.5265 -0.3939
C 1.4546 -0.0840 0.5673
N 1.1016 -1.2119 1.4429
N 2.1828 -1.7360 2.2171
C 1.9146 1.1926 1.3012
C 1.7861 2.2893 0.2458
C 0.4982 1.9338 -0.5076
C -0.7466 2.6832 -0.0123
C -1.8556 1.6438 -0.0881
C -1.1679 0.3964 0.4430
F -0.9545 0.6312 1.8178
C -2.0155 -0.8724 0.3979
F -3.1463 -0.5825 1.1748
C -2.5593 -1.2996 -0.9630
O -3.5877 -2.2556 -0.7665
C -1.5297 -1.9582 -1.8728
C -0.0979 -1.5983 -1.5493
O 0.0929 -0.1811 -1.5424
C 0.2229 0.4176 -0.2629
H 2.6565 0.1676 -1.2249
H 3.5152 -0.5658 0.1286
H 2.3551 -1.5120 -0.8053
H 0.4220 -0.8915 2.1183
H 2.8220 -0.9976 2.4977
H 2.7004 -2.3766 1.6323
H 2.9297 1.1033 1.6903
H 1.2442 1.3918 2.1375
H 2.6462 2.2720 -0.4223
H 1.7344 3.2865 0.6821
H 0.6040 2.0671 -1.5835
H -0.6086 2.9975 1.0230
H -0.9545 3.5715 -0.6058
H -2.1365 1.4755 -1.1278
H -2.7467 1.8809 0.4878
H -1.5041 -1.6974 0.8939
H -2.9780 -0.4129 -1.4451
H -4.2190 -1.8758 -0.1499
H -1.7546 -1.7101 -2.9091
H -1.6477 -3.0373 -1.7616
H 0.2017 -2.0179 -0.5894
H 0.5654 -2.0005 -2.3157

Rotational constants (GHz): 0.572, 0.349, 0.312

**C[C@@]1(NN)CC[C@H]2CC[C@@]3(F)[C@@H](F)[C@@H](O)CCO[C@@]213, C13H22F2N2O2**

41
C[C@@]1(NN)CC[C@H]2CC[C@@]3(F)[C@@H](F)[C@@H](O)CCO[C@@]213
C -0.6058 -0.5647 2.1595
C -0.7765 0.4406 1.0278
N -2.0394 0.1643 0.3371
N -3.1475 0.3343 1.2345
C -0.7190 1.8684 1.6113
C 0.7657 2.1495 1.8301
C 1.4949 1.3252 0.7516
C 2.5181 0.2925 1.2768
C 2.0895 -1.0708 0.7109
C 1.2011 -0.7233 -0.4641
F 2.0954 -0.2475 -1.4541
C 0.5462 -1.9239 -1.1303
F -0.4878 -2.3948 -0.3307
C 0.0012 -1.6716 -2.5248
O -0.6361 -2.8515 -2.9806
C -0.9230 -0.4699 -2.6232
C -0.2367 0.8758 -2.4200
O -0.0909 1.3390 -1.0785
C 0.4014 0.5234 -0.0151
H 0.3007 -0.3758 2.7319
H -0.5988 -1.5851 1.7895
H -1.4569 -0.4520 2.8267
H -2.1026 0.8511 -0.4051
H -3.8935 -0.2571 0.8982
H -3.4818 1.2919 1.2207
H -1.3116 1.9462 2.5220
H -1.1246 2.5631 0.8731
H 1.0754 1.8272 2.8245
H 0.9941 3.2110 1.7539
H 1.9715 1.9775 0.0237
H 3.5187 0.5444 0.9324
H 2.5460 0.2778 2.3654
H 2.9260 -1.6683 0.3510
H 1.5378 -1.6661 1.4330
H 1.2832 -2.7275 -1.1895
H 0.8548 -1.5216 -3.1852
H -1.2904 -3.0932 -2.3190
H -1.3290 -0.4777 -3.6362
H -1.7555 -0.5896 -1.9296
H -0.8471 1.6522 -2.8790
H 0.7328 0.8765 -2.9207

Rotational constants (GHz): 0.549, 0.392, 0.327